Calculated deprotonation enthalpies of N#CC1CC(C=O)CCC1=O (gas phase, 298.15 K, from a machine-learned potential, ±2 kJ/mol)

| ion formed | atom | deprotonation enthalpy (kJ/mol) |
| --- | --- | --- |
| N#C[C-]1CC(C=O)CCC1=O | C | 1400.6 |
| N#CC1C[C-](C=O)CCC1=O | C | 1443.5 |
| N#CC1CC(C=O)C[CH-]C1=O | C | 1461.8 |